# Bond strengths of COCCO[SiH2]N(C)C, calculated (gas phase, 298.15 K, from a machine-learned potential, ±0.02 eV)

| bond | radicals formed | bond dissociation enthalpy (eV) |
| --- | --- | --- |
| O-Si | COCC[O] + CN(C)[SiH2] | 5.099 |
| N-Si | COCCO[SiH2] + C[N]C | 4.276 |
| C-H | [CH2]OCCO[SiH2]N(C)C + [H] (hydrogen atom) | 4.200 |
| C-H | COC[CH]O[SiH2]N(C)C + [H] (hydrogen atom) | 4.166 |
| C-H | CO[CH]CO[SiH2]N(C)C + [H] (hydrogen atom) | 4.135 |
| Si-H | COCCO[SiH]N(C)C + [H] (hydrogen atom) | 4.091 |
| C-O | [CH2]COC + CN(C)[SiH2][O] | 4.074 |
| C-H | [CH2]N(C)[SiH2]OCCOC + [H] (hydrogen atom) | 4.018 |
| C-N | C[N][SiH2]OCCOC + [CH3] (methyl radical) | 3.770 |
| C-O | C[O] (methoxy radical) + [CH2]CO[SiH2]N(C)C | 3.764 |
| C-C | [CH2]OC + [CH2]O[SiH2]N(C)C | 3.676 |
| C-O | [CH3] (methyl radical) + CN(C)[SiH2]OCC[O] | 3.660 |